# Conformers (calculated, gas phase, atoms numbered as in the SMILES, hydrogens last, ±0.1 kcal/mol)

## CNc1c(C(F)F)[nH]c(N)c1S

conformer: shape | ΔE (kcal/mol)
- 1: C1-N2-C3-C4 -23°; C3-C4-C5-F6 152°; N8-C9-N10-H19 -175°; C9-C11-S12-H21 -101° | 0.00
- 2: C1-N2-C3-C4 23°; C3-C4-C5-F6 94°; N8-C9-N10-H19 49°; C9-C11-S12-H21 -91° | 0.30
- 3: C1-N2-C3-C4 72°; C3-C4-C5-F6 -105°; N8-C9-N10-H19 178°; C9-C11-S12-H21 -95° | 0.61
- 4: C1-N2-C3-C4 -118°; C3-C4-C5-F6 141°; N8-C9-N10-H19 -51°; C9-C11-S12-H21 -104° | 2.36
- 5: C1-N2-C3-C4 123°; C3-C4-C5-F6 -147°; N8-C9-N10-H19 52°; C9-C11-S12-H21 104° | 3.17

## CNc1c(C(F)F)cc(B(O)O)c(Cl)c1F

- 1: C1-N2-C3-C4 151°; C3-C4-C5-F6 58°; C8-C9-B10-O11 0°; C9-B10-O11-H23 -180°; C9-B10-O12-H24 0° | 0.00
- 2: C1-N2-C3-C4 149°; C3-C4-C5-F6 57°; C8-C9-B10-O11 -27°; C9-B10-O11-H23 -9°; C9-B10-O12-H24 4° | 4.67

## CNc1c(C(N)=O)cn(CF)c1NCc1cccnc1

- 1: C1-N2-C3-C4 133°; C3-C4-C5-N6 -172°; C4-C5-N6-H25 22°; C8-N9-C10-F11 -89°; N9-C12-N13-C14 116°; hydrogen bond N2-H···O7 2.04 Å | 0.00
- 2: C1-N2-C3-C4 139°; C3-C4-C5-N6 172°; C4-C5-N6-H25 -24°; C8-N9-C10-F11 -88°; N9-C12-N13-C14 112°; hydrogen bond N2-H···O7 2.04 Å | 0.75
- 3: C1-N2-C3-C4 139°; C3-C4-C5-N6 175°; C4-C5-N6-H25 -171°; C8-N9-C10-F11 78°; N9-C12-N13-C14 114°; hydrogen bond N2-H···O7 2.03 Å | 1.45
- 4: C1-N2-C3-C4 139°; C3-C4-C5-N6 170°; C4-C5-N6-H25 -25°; C8-N9-C10-F11 79°; N9-C12-N13-C14 115°; hydrogen bond N2-H···O7 2.05 Å | 1.69
- 5: C1-N2-C3-C4 135°; C3-C4-C5-N6 -172°; C4-C5-N6-H25 170°; C8-N9-C10-F11 -95°; N9-C12-N13-C14 -91°; hydrogen bond N2-H···O7 2.04 Å | 2.53

## CNc1c(C(N)=O)cnn1C(F)F

- 1: C1-N2-C3-C4 157°; C3-C4-C5-N6 -178°; C4-C5-N6-H18 -171°; N9-N10-C11-F12 -118°; hydrogen bond N2-H···O7 1.94 Å | 0.00
- 2: C1-N2-C3-C4 114°; C3-C4-C5-N6 -175°; C4-C5-N6-H18 -174°; N9-N10-C11-F12 41°; hydrogen bond N2-H···O7 2.07 Å | 2.48
- 3: C1-N2-C3-C4 79°; C3-C4-C5-N6 5°; C4-C5-N6-H18 170°; N9-N10-C11-F12 124° | 2.70
- 4: C1-N2-C3-C4 31°; C3-C4-C5-N6 -163°; C4-C5-N6-H18 174°; N9-N10-C11-F12 129° | 3.76

## CNc1c(C)c([C@@H](O)[Si](C)(C)C)c(S(C)(=O)=O)c(C(F)(F)F)c1S

- 1: C1-N2-C3-C4 -99°; C4-C6-C7-O8 148°; C6-C7-O8-H33 93°; C6-C7-Si9-C10 -129°; C6-C13-S14-C15 96°; hydrogen bond O8-H···O17 1.94 Å | 0.00
- 2: C1-N2-C3-C4 -71°; C4-C6-C7-O8 -70°; C6-C7-O8-H33 -69°; C6-C7-Si9-C10 -108°; C6-C13-S14-C15 95°; hydrogen bond O8-H···O16 2.06 Å | 0.24
- 3: C1-N2-C3-C4 101°; C4-C6-C7-O8 -68°; C6-C7-O8-H33 -71°; C6-C7-Si9-C10 -104°; C6-C13-S14-C15 -142°; hydrogen bond O8-H···O17 2.09 Å | 1.06
- 4: C1-N2-C3-C4 -68°; C4-C6-C7-O8 144°; C6-C7-O8-H33 95°; C6-C7-Si9-C10 -128°; C6-C13-S14-C15 97°; hydrogen bond O8-H···O17 1.99 Å | 1.36
- 5: C1-N2-C3-C4 98°; C4-C6-C7-O8 -52°; C6-C7-O8-H33 -71°; C6-C7-Si9-C10 -109°; C6-C13-S14-C15 148° | 2.68

## CNc1c(C)c(N(C)C)cc2ncnnc12

- 1: C1-N2-C3-C4 -52°; C4-C6-N7-C8 -165°; hydrogen bond N2-H···N15 2.14 Å | 0.00
- 2: C1-N2-C3-C4 51°; C4-C6-N7-C8 -157°; hydrogen bond N2-H···N15 2.11 Å | 3.01
- 3: C1-N2-C3-C4 172°; C4-C6-N7-C8 162° | 3.34